## Conformers of C#CCO/C=C\NC(C)=O (computed, gas phase, atoms numbered as in the SMILES, hydrogens last, ±0.004 eV)

| conformer | shape | ΔE (eV) |
| --- | --- | --- |
| 1 | C2-C3-O4-C5 67°; C3-O4-C5-C6 172°; C5-C6-N7-C8 -179°; C6-N7-C8-C9 179° | 0.000 |
| 2 | C2-C3-O4-C5 66°; C3-O4-C5-C6 171°; C5-C6-N7-C8 179°; C6-N7-C8-C9 -177° | 0.003 |
| 3 | C2-C3-O4-C5 66°; C3-O4-C5-C6 155°; C5-C6-N7-C8 -179°; C6-N7-C8-C9 179° | 0.005 |
| 4 | C2-C3-O4-C5 -178°; C3-O4-C5-C6 166°; C5-C6-N7-C8 -179°; C6-N7-C8-C9 179° | 0.029 |
| 5 | C2-C3-O4-C5 66°; C3-O4-C5-C6 166°; C5-C6-N7-C8 -178°; C6-N7-C8-C9 0° | 0.084 |